# Reaction enthalpies from bond strengths (computed, isolated molecules, 298.15 K, bond dissociation enthalpies in kJ/mol, ±1.9 kJ/mol)

NC(=O)C(Cl)CCO + [H][H] -> CCC(Cl)C(N)=O + O
Broken: C-O in NC(=O)C(Cl)CCO 403.8, H-H in [H][H] 435.4
Formed: C-H in CCC(Cl)C(N)=O 427.7, O-H in O 496.4
ΔH = 839.2 - 924.1 = -84.9 kJ/mol

O=C1CC1CCl + C -> CC(Cl)C1CC1=O + [H][H]
Broken: C-H in O=C1CC1CCl 399.3, C-H in C 438.0
Formed: C-C in CC(Cl)C1CC1=O 364.7, H-H in [H][H] 435.4
ΔH = 837.3 - 800.1 = 37.2 kJ/mol